## Proton affinity by substituent, computed (isolated molecules, 298.15 K, machine-learned potential, ±0.6 kcal/mol)

substituent,molecule,product,proton affinity (kcal/mol)
cyano,N#Cc1cc(C(=O)O)ccn1,N#Cc1cc(C(=O)O)cc[nH+]1,204.8
nitro,O=C(O)c1ccnc([N+](=O)[O-])c1,O=C(O)c1cc[nH+]c([N+](=O)[O-])c1,205.2
fluoro,O=C(O)c1ccnc(F)c1,O=C(O)c1cc[nH+]c(F)c1,207.5
methylsulfonyl,CS(=O)(=O)c1cc(C(=O)O)ccn1,CS(=O)(=O)c1cc(C(=O)O)cc[nH+]1,211.8
chloro,O=C(O)c1ccnc(Cl)c1,O=C(O)c1cc[nH+]c(Cl)c1,211.9
bromo,O=C(O)c1ccnc(Br)c1,O=C(O)c1cc[nH+]c(Br)c1,212.9
hydroxy,O=C(O)c1ccnc(O)c1,O=C(O)c1cc[nH+]c(O)c1,214.5
mercapto,O=C(O)c1ccnc(S)c1,O=C(O)c1cc[nH+]c(S)c1,216.2
H,O=C(O)c1ccncc1,O=C(O)c1cc[nH+]cc1,217.9
acetoxy,CC(=O)Oc1cc(C(=O)O)ccn1,CC(=O)Oc1cc(C(=O)O)cc[nH+]1,221.2
amino,Nc1cc(C(=O)O)ccn1,Nc1cc(C(=O)O)cc[nH+]1,222.4
benzyl,O=C(O)c1ccnc(Cc2ccccc2)c1,O=C(O)c1cc[nH+]c(Cc2ccccc2)c1,227.8